Reaction enthalpies from bond strengths (computed, isolated molecules, 298.15 K, bond dissociation enthalpies in kcal/mol, from a machine-learned potential, ±0.6 kcal/mol)

COc1ccc2nc(C)[nH]c2c1 + hydrogen bromide (Br) -> COc1ccc2nc(Br)[nH]c2c1 + methane (C): ΔH 8.6 kcal/mol
  broken: C-C in COc1ccc2nc(C)[nH]c2c1 109.7, Br-H in hydrogen bromide (Br) 87.2
  formed: C-Br in COc1ccc2nc(Br)[nH]c2c1 83.6, C-H in methane (C) 104.7